Calculated electron affinities of radicals (isolated molecules, 298.15 K, machine-learned potential, ±0.5 kcal/mol)

radical: anion; electron affinity (kcal/mol)
- CC(C)(C)N1C[C](C(N)=O)CC1=O: CC(C)(C)N1C[C-](C(N)=O)CC1=O; 40.3
- C#CC[C](O)C(=O)CC1CO1: C#CC[C-](O)C(=O)CC1CO1; 41.3
- [CH2]C(=O)C1=CCCC1C(=C)C: C=C(C)C1CCC=C1C([CH2-])=O; 45.6
- CC(C)(C)N1CC(C(N)=O)[CH]C1=O: CC(C)(C)N1CC(C(N)=O)[CH-]C1=O; 47.3
- C#CCC(O)C(=O)[CH]C1CO1: C#CCC(O)C(=O)[CH-]C1CO1; 59.1
- C#CCC([O])C(=O)CC1CO1: C#CCC([O-])C(=O)CC1CO1; 66.4
- CC(C)(C)N1CC(C([NH])=O)CC1=O: CC(C)(C)N1CC(C([NH-])=O)CC1=O; 75.3
- [C]#CCC(O)C(=O)CC1CO1: [C-]#CCC(O)C(=O)CC1CO1; 79.0